**Effects of one substituent (calculated, isolated molecules, 298.15 K, ±0.5 kcal/mol)**

Bond dissociation enthalpy:

{"substituent": "ethynyl", "molecule": "C#CN1CCC(C(C)C)C1", "product": "C#CN1CC[C](C(C)C)C1 + [H]", "bond_dissociation_enthalpy_kcal_per_mol": 96.6}
{"substituent": "methyl", "molecule": "CC(C)C1CCN(C)C1", "product": "CC(C)[C]1CCN(C)C1 + [H]", "bond_dissociation_enthalpy_kcal_per_mol": 96.5}
{"substituent": "methoxy", "molecule": "CON1CCC(C(C)C)C1", "product": "CON1CC[C](C(C)C)C1 + [H]", "bond_dissociation_enthalpy_kcal_per_mol": 96.4}
{"substituent": "hydroxymethyl", "molecule": "CC(C)C1CCN(CO)C1", "product": "CC(C)[C]1CCN(CO)C1 + [H]", "bond_dissociation_enthalpy_kcal_per_mol": 96.3}
{"substituent": "H", "molecule": "CC(C)C1CCNC1", "product": "CC(C)[C]1CCNC1 + [H]", "bond_dissociation_enthalpy_kcal_per_mol": 96.4}

{"substituent": "carboxymethyl", "molecule": "NC(=O)CC(O)CC(=O)O", "product": "NC(=O)C[C](O)CC(=O)O + [H]", "bond_dissociation_enthalpy_kcal_per_mol": 93.8}
{"substituent": "methyl", "molecule": "CC(O)CC(N)=O", "product": "C[C](O)CC(N)=O + [H]", "bond_dissociation_enthalpy_kcal_per_mol": 93.1}
{"substituent": "fluoro", "molecule": "NC(=O)CC(O)F", "product": "NC(=O)C[C](O)F + [H]", "bond_dissociation_enthalpy_kcal_per_mol": 98.3}
{"substituent": "chloromethyl", "molecule": "NC(=O)CC(O)CCl", "product": "NC(=O)C[C](O)CCl + [H]", "bond_dissociation_enthalpy_kcal_per_mol": 91.0}
{"substituent": "phenyl", "molecule": "NC(=O)CC(O)c1ccccc1", "product": "NC(=O)C[C](O)c1ccccc1 + [H]", "bond_dissociation_enthalpy_kcal_per_mol": 82.9}

Proton affinity:

{"substituent": "H", "molecule": "CC(C)CC=O", "product": "CC(C)CC=[OH+]", "proton_affinity_kcal_per_mol": 189.6}
{"substituent": "carboxymethyl", "molecule": "CC(C)CC(=O)CC(=O)O", "product": "CC(C)CC(=[OH+])CC(=O)O", "proton_affinity_kcal_per_mol": 206.8}
{"substituent": "benzyl", "molecule": "CC(C)CC(=O)Cc1ccccc1", "product": "CC(C)CC(=[OH+])Cc1ccccc1", "proton_affinity_kcal_per_mol": 207.2}
{"substituent": "allyl", "molecule": "C=CCC(=O)CC(C)C", "product": "C=CCC(=[OH+])CC(C)C", "proton_affinity_kcal_per_mol": 204.5}
{"substituent": "dimethylamino", "molecule": "CC(C)CC(=O)N(C)C", "product": "CC(C)CC(=[OH+])N(C)C", "proton_affinity_kcal_per_mol": 221.5}